Distorted molecules, computed positions (Å), displacements from the relaxed shape (Å), forces (eV/Å, ±0.009) and work on the way back, half of force times distance (eV). Atoms in the order of the SMILES, hydrogens last

C=C(/C=C/C)c1ccncc1

atom	x (Å)	y (Å)	z (Å)	dx (Å)	dy (Å)	dz (Å)	Fx (eV/Å)	Fy (eV/Å)	Fz (eV/Å)	work (eV)
C1	-0.03	-1.82	-1.82	0.00	-0.02	0.08	-1.35	3.65	0.13	0.03
C2	0.10	-0.81	-0.86	-0.05	0.16	-0.01	3.38	-4.84	-1.01	0.47
C3	1.20	-1.18	0.08	-0.04	-0.01	-0.02	-1.58	0.22	-2.30	-0.05
C4	1.33	-0.29	1.01	-0.14	0.10	-0.15	9.89	-10.20	3.27	1.45
C5	2.45	-0.71	2.22	-0.14	-0.10	0.09	1.93	5.14	-5.11	0.62
C6	-0.69	0.37	-0.48	0.08	0.20	0.16	-0.81	-14.34	3.40	1.19
C7	-1.88	-0.02	0.21	0.05	-0.06	0.08	-2.68	2.82	1.48	0.09
C8	-2.58	1.16	0.27	0.18	0.01	-0.02	-7.65	1.06	3.73	0.72
N9	-2.49	2.56	-0.38	0.03	0.21	-0.13	-13.00	-4.55	10.43	1.35
C10	-1.49	2.55	-0.92	-0.08	0.09	0.06	12.29	0.41	-9.28	0.75
C11	-0.70	1.36	-1.14	-0.19	-0.06	0.06	5.99	13.87	-8.24	1.23
H12	0.68	-2.58	-2.06	0.05	0.06	0.00	0.56	-0.38	0.74	0.00
H13	-0.73	-1.66	-2.61	0.11	-0.01	-0.01	-0.70	-0.15	-0.35	0.04
H14	1.81	-2.10	-0.05	-0.08	-0.08	0.05	-0.64	0.92	0.13	0.01
H15	0.86	0.42	1.28	0.04	-0.03	-0.07	-6.21	9.12	2.54	0.35
H16	3.24	0.30	2.06	-0.01	0.04	-0.11	-2.17	-2.32	1.11	0.10
H17	3.21	-1.40	1.86	0.02	0.07	0.01	-0.70	-0.89	0.31	0.04
H18	2.11	-0.73	3.20	-0.10	0.03	0.06	-0.54	-0.31	1.48	-0.07
H19	-2.43	-0.95	0.65	-0.26	-0.05	0.06	2.07	1.63	-0.86	0.34
H20	-3.72	1.11	1.06	-0.06	0.05	0.18	3.51	0.24	-2.73	0.35
H21	-1.29	3.44	-1.49	-0.07	0.00	-0.08	0.96	0.25	-0.32	0.02
H22	0.29	1.68	-1.80	-0.08	0.10	0.01	-2.55	-1.34	1.44	-0.04

Sum of the work: 8.97 eV. Energy above the relaxed shape: 9.21 eV

NC[C@@H](C[N+](=O)[O-])[C@@H]1CO1

atom	x (Å)	y (Å)	z (Å)	dx (Å)	dy (Å)	dz (Å)	Fx (eV/Å)	Fy (eV/Å)	Fz (eV/Å)	work (eV)
N1	0.65	0.97	-2.42	-0.07	-0.02	-0.06	8.44	-2.88	4.51	0.40
C2	0.92	1.18	-0.85	0.07	0.00	0.07	-11.96	3.04	-5.03	0.59
C3	-0.04	0.27	-0.21	-0.01	0.08	-0.04	3.17	-3.91	3.95	0.25
C4	0.37	-1.23	-0.42	-0.05	0.00	0.05	5.94	2.81	0.46	0.14
N5	-0.49	-2.13	0.11	0.01	0.08	-0.07	-1.09	-6.32	7.47	0.52
O6	-0.11	-2.89	1.15	-0.05	0.00	0.06	0.31	2.69	-2.89	0.09
O7	-1.61	-2.29	-0.25	0.04	-0.05	-0.02	-1.87	1.00	-2.04	0.04
C8	-0.01	0.34	1.29	0.00	-0.13	-0.01	1.31	3.20	-0.10	0.21
C9	-1.20	0.27	2.07	0.00	-0.01	-0.06	-2.18	-0.17	3.06	0.09
O10	-0.77	1.63	1.77	0.01	0.04	0.05	0.54	-2.35	-0.18	0.05
H11	1.38	1.57	-2.78	-0.04	0.05	0.08	0.41	-0.18	-0.66	0.04
H12	-0.09	1.35	-2.74	0.08	0.02	-0.06	-7.14	3.33	-2.00	0.19
H13	1.81	1.00	-0.69	-0.09	0.00	-0.04	8.92	-1.38	1.78	0.44
H14	0.47	2.18	-0.61	-0.12	-0.01	-0.03	1.45	-0.50	0.14	0.09
H15	-1.01	0.31	-0.44	0.05	0.01	0.09	-3.70	0.85	-1.69	0.16
H16	1.54	-1.44	0.04	0.13	0.00	0.11	-3.61	0.54	-1.46	0.31
H17	0.30	-1.40	-1.42	-0.09	0.02	0.12	0.59	-0.36	-2.80	0.20
H18	1.00	0.32	1.75	0.04	-0.08	-0.03	-0.94	-0.31	-0.09	0.01
H19	-1.21	-0.03	3.20	-0.13	-0.11	0.01	0.62	0.64	-2.06	0.09
H20	-2.18	-0.04	1.67	-0.07	0.03	0.00	0.78	0.26	-0.37	0.02

Sum of the work: 3.93 eV. Energy above the relaxed shape: 3.91 eV

C=C(C)c1ccc(C(C)=O)o1

atom	x (Å)	y (Å)	z (Å)	dx (Å)	dy (Å)	dz (Å)	Fx (eV/Å)	Fy (eV/Å)	Fz (eV/Å)	work (eV)
C1	1.63	-2.01	-0.26	0.02	-0.01	0.00	-1.22	0.38	-0.46	0.01
C2	0.52	-1.62	-0.96	0.00	0.01	-0.01	1.14	-1.01	0.19	0.01
C3	-0.01	-2.38	-2.11	-0.01	0.03	0.02	0.82	-2.54	-0.21	0.04
C4	-0.22	-0.46	-0.65	0.01	-0.02	-0.05	0.03	1.60	2.37	0.08
C5	-1.35	0.10	-1.13	0.01	-0.02	0.02	-1.13	0.41	-1.17	0.02
C6	-1.64	1.32	-0.41	0.00	0.03	-0.02	2.50	-2.63	0.40	0.04
C7	-0.66	1.39	0.55	0.01	0.03	-0.02	0.67	-1.37	-0.33	0.01
C8	-0.40	2.33	1.63	0.04	0.00	-0.01	1.44	-2.39	0.23	-0.03
C9	0.73	2.09	2.58	-0.01	0.00	0.04	1.36	-1.08	-1.45	0.04
O10	-1.13	3.24	1.74	0.05	-0.04	-0.03	-2.49	3.48	0.41	0.14
O11	0.20	0.30	0.47	0.01	-0.01	0.02	-0.65	0.30	-1.40	0.02
H12	1.96	-1.43	0.58	0.00	-0.01	0.00	0.22	0.19	0.24	0.00
H13	2.14	-2.92	-0.50	-0.02	-0.03	0.04	0.14	-0.17	-0.16	0.00
H14	0.63	-3.31	-2.32	0.01	-0.03	-0.02	-0.80	1.23	0.37	0.03
H15	-0.01	-1.83	-3.02	-0.02	-0.03	0.01	0.01	0.72	-0.77	0.01
H16	-1.03	-2.75	-1.97	-0.01	-0.01	-0.01	0.05	0.15	0.20	0.00
H17	-1.94	-0.31	-1.97	-0.03	-0.05	0.02	0.48	0.40	0.63	0.01
H18	-2.45	1.93	-0.50	-0.01	-0.06	0.01	-1.80	1.60	-0.31	0.04
H19	1.66	2.09	1.94	0.00	0.02	-0.02	-0.69	-0.15	0.80	0.01
H20	0.65	1.09	3.04	0.00	-0.03	0.01	0.06	0.36	-0.14	0.01
H21	0.79	2.86	3.30	0.01	-0.02	0.01	-0.14	0.54	0.54	0.00

Sum of the work: 0.50 eV. Energy above the relaxed shape: 0.48 eV

Oc1cccc(CCl)c1

atom	x (Å)	y (Å)	z (Å)	dx (Å)	dy (Å)	dz (Å)	Fx (eV/Å)	Fy (eV/Å)	Fz (eV/Å)	work (eV)
O1	-0.24	2.00	1.91	-0.04	-0.05	-0.19	-4.19	13.07	29.86	3.08
C2	-0.08	1.38	1.06	0.03	0.08	0.10	3.19	-17.54	-20.19	1.66
C3	0.03	2.00	-0.08	0.03	0.01	0.16	1.84	1.96	-9.84	0.75
C4	0.24	1.10	-1.27	0.15	-0.17	0.16	-0.02	21.04	-1.08	1.88
C5	0.13	-0.08	-1.36	0.06	0.04	0.06	0.59	-7.70	-9.09	0.41
C6	-0.07	-0.75	-0.35	-0.02	0.05	-0.14	-0.88	-6.46	14.96	1.20
C7	-0.03	-2.30	-0.14	0.03	0.00	0.05	1.64	1.96	-4.50	0.09
Cl8	1.69	-2.94	0.08	0.12	0.02	-0.10	-0.70	0.45	0.03	0.04
C9	-0.09	-0.06	0.97	0.05	0.03	-0.01	-0.20	0.14	-3.88	-0.02
H10	-0.26	1.34	2.89	-0.01	-0.12	0.03	-0.08	2.98	-3.61	0.23
H11	0.05	3.21	-0.41	0.03	0.14	-0.18	-0.11	-3.63	1.75	0.41
H12	0.25	1.98	-2.36	0.07	0.18	0.00	0.33	-3.21	3.04	0.28
H13	0.23	-0.53	-2.28	0.09	0.14	0.07	0.12	-1.04	-1.82	0.13
H14	-0.31	-2.67	-1.16	0.04	0.04	-0.01	-0.03	-0.37	1.15	0.01
H15	-0.58	-2.69	0.63	0.14	-0.01	0.04	-1.32	-0.63	1.63	0.06
H16	-0.28	-0.60	1.84	-0.06	0.02	-0.08	-0.18	-1.01	1.61	0.07

Sum of the work: 10.28 eV. Energy above the relaxed shape: 9.10 eV

CC#CC[C@@](O)(C#N)OC

atom	x (Å)	y (Å)	z (Å)	dx (Å)	dy (Å)	dz (Å)	Fx (eV/Å)	Fy (eV/Å)	Fz (eV/Å)	work (eV)
C1	1.56	0.50	-3.23	-0.05	0.04	0.01	3.78	-1.56	-1.64	0.13
C2	1.03	0.78	-2.01	0.02	-0.01	-0.06	-3.84	2.45	8.19	0.30
C3	0.56	1.09	-0.87	0.07	-0.01	0.04	2.30	-1.24	-7.05	0.05
C4	-0.12	1.45	0.30	-0.02	0.05	-0.09	3.25	-0.94	5.01	0.28
C5	-0.22	0.13	1.19	0.05	0.03	-0.01	-1.67	-0.99	-0.59	0.05
O6	0.94	-0.61	1.20	0.03	0.02	-0.06	-2.58	0.35	6.93	0.24
C7	-0.56	0.39	2.62	0.05	-0.06	0.01	-0.46	1.04	1.36	0.04
N8	-0.93	0.70	3.69	0.00	-0.04	0.01	0.63	-0.62	-1.71	0.00
O9	-1.36	-0.59	0.63	-0.05	0.01	0.02	0.82	0.09	-0.45	0.02
C10	-1.71	-1.86	1.22	-0.07	-0.03	-0.03	0.58	0.41	1.47	0.05
H11	2.17	1.28	-3.64	0.00	-0.03	0.00	0.39	0.89	-0.03	0.01
H12	2.30	-0.33	-3.09	-0.01	0.05	0.05	-0.68	0.30	-0.47	0.00
H13	0.90	0.27	-4.00	0.05	0.09	-0.04	-1.55	-0.78	-1.17	0.05
H14	0.59	2.10	1.01	0.04	0.03	0.06	-1.48	-0.78	-1.60	0.09
H15	-1.07	1.82	0.29	0.00	-0.05	0.00	-2.04	1.16	-0.62	0.03
H16	1.26	-0.68	0.40	-0.01	-0.05	0.03	2.59	-0.35	-6.83	0.11
H17	-0.77	-2.54	1.30	0.00	-0.06	-0.02	-1.73	1.05	0.02	0.03
H18	-2.15	-1.56	2.22	-0.11	0.08	-0.04	0.79	-1.00	-0.69	0.07
H19	-2.54	-2.34	0.68	-0.13	-0.05	0.04	0.89	0.53	-0.15	0.07

Sum of the work: 1.63 eV. Energy above the relaxed shape: 1.64 eV

CC(=O)N/C=N\CCCl

atom	x (Å)	y (Å)	z (Å)	dx (Å)	dy (Å)	dz (Å)	Fx (eV/Å)	Fy (eV/Å)	Fz (eV/Å)	work (eV)
C1	1.82	1.38	-1.98	0.05	-0.04	0.00	-0.32	2.80	-0.27	0.06
C2	0.37	0.95	-2.05	-0.01	0.12	-0.05	-1.39	-3.03	1.64	0.22
O3	-0.46	0.91	-2.94	-0.08	-0.03	-0.01	1.72	1.15	0.52	0.09
N4	-0.01	0.17	-0.83	-0.06	0.03	0.02	1.15	2.84	-5.14	0.04
C5	-1.28	-0.20	-0.74	-0.02	0.08	-0.14	0.84	-4.88	9.24	0.85
N6	-1.62	-0.95	0.40	0.05	0.02	0.02	-2.61	3.15	-6.07	0.09
C7	-0.70	-1.49	1.26	0.02	0.00	-0.09	-13.38	0.77	8.73	0.53
C8	-0.59	-0.57	2.64	0.11	0.10	0.02	-4.08	-3.02	-1.20	0.39
Cl9	0.17	0.90	2.60	0.05	0.00	0.22	1.55	2.69	-0.70	0.04
H10	2.08	1.82	-2.96	0.11	-0.05	-0.02	-0.02	-0.33	0.57	0.00
H11	2.46	0.54	-1.77	-0.05	-0.11	0.00	0.05	-0.18	0.20	-0.01
H12	1.97	2.23	-1.19	0.13	0.06	0.01	-0.34	-1.77	-1.28	0.08
H13	0.60	0.19	-0.08	-0.09	0.02	-0.01	0.72	-0.05	1.50	0.04
H14	-2.05	0.04	-1.34	-0.09	-0.01	0.01	-2.06	1.11	-2.39	-0.08
H15	-1.16	-2.48	1.63	-0.09	0.01	0.00	1.23	1.38	-0.47	0.05
H16	0.11	-1.52	0.98	-0.19	0.08	0.01	15.04	-1.40	-5.30	1.51
H17	-0.18	-1.14	3.41	-0.02	0.04	0.00	1.08	-1.24	1.04	0.04
H18	-1.65	-0.42	2.99	0.06	0.02	0.04	0.81	0.02	-0.62	-0.01

Sum of the work: 3.93 eV. Energy above the relaxed shape: 3.66 eV